A distorted molecule, computed positions (Å) and forces (eV/Å, ±0.009). Atoms in the order of the SMILES, hydrogens last

# C[C@H](CCF)OC(=O)CBr

Energy above the relaxed shape: 1.61 eV

atom x y z Fx Fy Fz
C1 -0.12 0.83 -1.95 1.09 -1.80 -4.71
C2 -0.22 -0.08 -0.88 0.38 -3.68 3.50
C3 -1.64 -0.48 -0.44 1.38 5.15 4.40
C4 -1.79 -1.49 0.67 1.24 4.89 1.79
F5 -1.24 -2.59 0.31 1.19 -4.22 -1.29
O6 0.44 0.50 0.34 -4.93 0.55 -1.06
C7 1.67 0.37 0.48 3.00 -1.52 -0.18
O8 2.39 -0.21 -0.30 0.65 0.10 -0.13
C9 2.12 0.97 1.74 1.22 2.54 1.42
Br10 1.48 0.07 3.36 0.15 0.06 -0.56
H11 0.92 0.97 -2.23 0.28 0.43 0.31
H12 -0.49 0.31 -2.94 0.10 1.06 1.87
H13 -0.60 1.72 -1.79 -1.24 2.22 0.23
H14 0.32 -1.04 -1.04 -0.15 0.83 -0.21
H15 -2.16 0.56 -0.14 0.84 -2.21 -0.36
H16 -2.12 -0.78 -1.22 -2.82 -1.85 -4.87
H17 -2.83 -1.57 0.94 -0.30 -0.33 0.25
H18 -1.13 -1.08 1.50 -1.35 -0.40 -0.27
H19 1.70 2.03 1.82 0.40 -1.31 -0.05
H20 3.24 1.08 1.81 -1.13 -0.51 -0.11

Bond to hydrogen, length, relaxed length, force on H away from its neighbour:
C1–H11 1.09 1.09 0.24
C1–H12 1.18 1.09 -2.07
C1–H13 1.02 1.08 2.55
C2–H14 1.11 1.09 -0.76
C3–H15 1.20 1.09 -2.37
C3–H16 0.96 1.09 5.92
C4–H17 1.08 1.09 0.38
C4–H18 1.14 1.09 -1.13
C9–H19 1.14 1.08 -1.37
C9–H20 1.13 1.08 -1.18